Electron affinities of radicals, calculated (gas phase, 298.15 K, ±2 kJ/mol)

radical: anion; electron affinity (kJ/mol)
- COC1CCCC1C[NH]: COC1CCCC1C[NH-]; 92.0
- COC1CCCC1[NH]: COC1CCCC1[NH-]; 97.5
- COC1CCC[C]1C#N: COC1CCC[C-]1C#N; 157.9
- CN(C)C1CCCC1[S]: CN(C)C1CCCC1[S-]; 206.6